Computed bonds broken and formed (isolated molecules, 298.15 K, bond dissociation enthalpies in kJ/mol, machine-learned potential, ±2 kJ/mol)

CC(=O)C=C=CN(C)C + bromine (BrBr) → CC(=O)Br + CN(C)C=C=CBr: ΔH -30 kJ/mol
  broken: C-C in CC(=O)C=C=CN(C)C 298, Br-Br in bromine (BrBr) 192
  formed: C-Br in CC(=O)Br 290, C-Br in CN(C)C=C=CBr 230